## Calculated conformers (gas phase, atoms numbered as in the SMILES, hydrogens last, machine-learned potential, ±0.1 kcal/mol)

### CS/C=C/C=C/C=C\Oc1ccccc1

conformer: shape, ΔE (kcal/mol)
1: C1-S2-C3-C4 152°; C3-C4-C5-C6 -180°; C5-C6-C7-C8 -179°; C7-C8-O9-C10 -154°; C8-O9-C10-C11 29°, 0.00
2: C1-S2-C3-C4 152°; C3-C4-C5-C6 -180°; C5-C6-C7-C8 179°; C7-C8-O9-C10 151°; C8-O9-C10-C11 -28°, 0.00
3: C1-S2-C3-C4 150°; C3-C4-C5-C6 179°; C5-C6-C7-C8 -180°; C7-C8-O9-C10 -150°; C8-O9-C10-C11 29°, 0.01
4: C1-S2-C3-C4 -149°; C3-C4-C5-C6 -178°; C5-C6-C7-C8 -179°; C7-C8-O9-C10 147°; C8-O9-C10-C11 -28°, 0.05

### NCC(=O)OC(=O)Cc1ccncc1

1: H15-N1-C2-C3 59°; N1-C2-C3-O4 -135°; C2-C3-O5-C6 -163°; C3-O5-C6-O7 -139°; O5-C6-C8-C9 39°, 0.00
2: H15-N1-C2-C3 -64°; N1-C2-C3-O4 -9°; C2-C3-O5-C6 -74°; C3-O5-C6-O7 -6°; O5-C6-C8-C9 -77°, 0.23
3: H15-N1-C2-C3 -56°; N1-C2-C3-O4 3°; C2-C3-O5-C6 -161°; C3-O5-C6-O7 40°; O5-C6-C8-C9 67°, 0.30
4: H15-N1-C2-C3 41°; N1-C2-C3-O4 -17°; C2-C3-O5-C6 159°; C3-O5-C6-O7 143°; O5-C6-C8-C9 -40°, 0.61
5: H15-N1-C2-C3 56°; N1-C2-C3-O4 -1°; C2-C3-O5-C6 177°; C3-O5-C6-O7 122°; O5-C6-C8-C9 145°, 0.87

### CC(C)c1ccc2c(N(C)C)c(Cl)ccc2c1

1: C1-C2-C4-C5 61°; C7-C8-N9-C10 -110°, 0.00
2: C1-C2-C4-C5 142°; C7-C8-N9-C10 114°, 0.49
3: C1-C2-C4-C5 -118°; C7-C8-N9-C10 71°, 2.59

### CC/C=N/CN(C)C

1: C1-C2-C3-N4 -2°; C3-N4-C5-N6 -128°; N4-C5-N6-C7 -63°, 0.00
2: C1-C2-C3-N4 -119°; C3-N4-C5-N6 -124°; N4-C5-N6-C7 -64°, 0.40
3: C1-C2-C3-N4 116°; C3-N4-C5-N6 -127°; N4-C5-N6-C7 -65°, 0.48
4: C1-C2-C3-N4 1°; C3-N4-C5-N6 179°; N4-C5-N6-C7 62°, 1.19
5: C1-C2-C3-N4 0°; C3-N4-C5-N6 -125°; N4-C5-N6-C7 -64°, 1.22

### F[C@@H]1CN(F)CCO1

1: F1 on C2 axial; F5 on N4 axial, 0.00
2: differs in other angles, 3.31
3: differs in other angles, 4.19

### CC#C[C@@H](O)/C=C/C(=O)COC

1: C3-C4-O5-H17 57°; C3-C4-C6-C7 2°; C6-C7-C8-O9 4°; C7-C8-C10-O11 29°; C8-C10-O11-C12 72°, 0.00
2: C3-C4-O5-H17 47°; C3-C4-C6-C7 -126°; C6-C7-C8-O9 2°; C7-C8-C10-O11 18°; C8-C10-O11-C12 -179°, 0.09
3: C3-C4-O5-H17 -39°; C3-C4-C6-C7 -121°; C6-C7-C8-O9 -3°; C7-C8-C10-O11 -28°; C8-C10-O11-C12 -72°, 0.13
4: C3-C4-O5-H17 -41°; C3-C4-C6-C7 -120°; C6-C7-C8-O9 3°; C7-C8-C10-O11 10°; C8-C10-O11-C12 180°, 0.38
5: C3-C4-O5-H17 -42°; C3-C4-C6-C7 -121°; C6-C7-C8-O9 2°; C7-C8-C10-O11 -178°; C8-C10-O11-C12 -74°, 0.43